## Torsional profiles (computed, gas phase, the rest relaxed at each angle, atoms numbered as in the SMILES, hydrogens last, machine-learned potential, ±0.1 kcal/mol)

### CP(C)c1cc(=O)[nH]c(=O)[nH]1

| C1-P2-C4-C5 angle (degrees) | energy (kcal/mol) |
| --- | --- |
| 0 | 0.0 |
| 30 | 0.4 |
| 60 | 0.8 |
| 90 | 0.3 |
| 120 | 0.1 |
| 150 | 0.8 |
| 180 | 1.4 |
| 210 | 0.8 |
| 240 | 0.1 |
| 270 | 0.3 |
| 300 | 0.8 |
| 330 | 0.4 |

### CC(C)c1ccc[nH]1

| C1-C2-C4-C5 angle (degrees) | energy (kcal/mol) |
| --- | --- |
| 0 | 0.0 |
| 30 | 0.2 |
| 60 | 0.7 |
| 90 | 0.3 |
| 120 | 0.0 |
| 150 | 0.5 |
| 180 | 0.9 |
| 210 | 0.5 |
| 240 | 0.0 |
| 270 | 0.3 |
| 300 | 0.7 |
| 330 | 0.2 |

### CC(=O)OC1=CC(=O)OC1=O

| C1-C2-O4-C5 angle (degrees) | energy (kcal/mol) |
| --- | --- |
| 0 | 5.2 |
| 30 | 4.9 |
| 60 | 5.5 |
| 90 | 5.8 |
| 120 | 3.5 |
| 150 | 0.6 |
| 180 | 0.3 |
| 210 | 0.6 |
| 240 | 3.5 |
| 270 | 5.8 |
| 300 | 5.5 |
| 330 | 4.9 |